Geometry and vibrations (computed, gas phase, Å, at the energy minimum):

OCCc1ccc(C(F)F)s1, C7H8F2OS:

Frequencies (harmonic, cm-1): 19, 35, 65, 117, 155, 185, 259, 316, 330, 364, 422, 483, 507, 552, 599, 631, 673, 760, 814, 840, 877, 910, 944, 1023, 1064, 1091, 1094, 1115, 1164, 1206, 1216, 1234, 1276, 1352, 1370, 1389, 1394, 1417, 1427, 1478, 1515, 1536, 1599, 3015, 3048, 3093, 3103, 3112, 3213, 3236, 3807
Zero-point energy: 3.871 eV
Entropy at 298.15 K (vibrations below 60 cm^-1 counted as 60): 437.8 J/(mol K)
Rotational constants (GHz): 2.148, 0.488, 0.462

19
OCCc1ccc(C(F)F)s1
F -3.518 -2.087 -0.580
H 2.560 0.559 -1.168
C -1.385 -1.294 -0.104
F -1.883 -2.740 -1.882
H 0.724 2.012 -1.172
C -2.209 -2.434 -0.597
H -2.879 0.120 0.520
H -0.898 1.706 1.270
O 1.594 2.386 -1.006
C 2.402 1.370 -0.450
C -1.832 -0.119 0.424
C 0.471 0.183 0.612
H 3.365 1.831 -0.242
H 2.506 0.077 1.263
C 1.812 0.806 0.840
H -2.095 -3.345 -0.011
C -0.764 0.730 0.828
S 0.332 -1.378 -0.107
H 1.698 1.616 1.560

CNC(=O)NCC(C)C, C6H14N2O:

Frequencies (harmonic, cm-1): 49, 65, 74, 120, 154, 214, 228, 251, 280, 310, 341, 386, 414, 475, 482, 585, 722, 777, 834, 876, 932, 957, 971, 992, 1068, 1151, 1157, 1170, 1185, 1204, 1209, 1268, 1307, 1344, 1383, 1400, 1411, 1424, 1459, 1476, 1490, 1495, 1500, 1504, 1511, 1520, 1531, 1568, 1762, 3021, 3026, 3039, 3040, 3055, 3094, 3100, 3108, 3114, 3117, 3120, 3158, 3626, 3632
Zero-point energy: 5.594 eV
Entropy at 298.15 K (vibrations below 60 cm^-1 counted as 60): 435.1 J/(mol K)
Rotational constants (GHz): 3.682, 0.759, 0.717

23
CNC(=O)NCC(C)C
H -4.624 0.504 0.579
C 2.978 0.429 -0.555
H 3.359 0.728 -1.531
C -3.663 0.965 0.791
N -0.405 -0.651 0.832
H 3.582 -0.411 -0.205
C -1.316 0.377 0.762
H 1.561 -1.206 1.123
C 1.509 0.036 -0.638
H 1.192 0.489 1.440
O -1.000 1.552 0.817
C 1.307 -1.103 -1.628
H -0.697 -1.531 0.443
H 0.929 0.902 -0.965
H -2.831 -0.947 0.992
H 3.125 1.261 0.134
H -3.677 1.388 1.797
H 0.254 -1.368 -1.730
H 1.855 -1.992 -1.308
C 1.010 -0.337 0.756
N -2.625 -0.035 0.623
H -3.496 1.774 0.087
H 1.671 -0.826 -2.617

COC1(CN(C(=O)O)[C@@H]2CCCCN[C@@H]([N+](=O)[O-])C2)CCOCC1, C15H27N3O6:

Frequencies (harmonic, cm-1): 25, 37, 40, 47, 57, 86, 100, 114, 126, 142, 164, 172, 179, 197, 210, 228, 236, 264, 269, 310, 314, 332, 344, 359, 379, 390, 421, 427, 444, 456, 468, 486, 517, 528, 537, 540, 548, 571, 616, 640, 656, 704, 729, 752, 783, 805, 818, 833, 842, 849, 852, 860, 871, 881, 933, 952, 973, 986, 1003, 1012, 1039, 1040, 1045, 1053, 1086, 1120, 1121, 1123, 1144, 1154, 1162, 1179, 1184, 1195, 1200, 1215, 1229, 1238, 1245, 1251, 1270, 1280, 1286, 1298, 1316, 1322, 1323, 1339, 1347, 1363, 1375, 1379, 1387, 1389, 1393, 1399, 1400, 1406, 1409, 1417, 1428, 1430, 1445, 1467, 1471, 1476, 1480, 1486, 1492, 1499, 1500, 1505, 1507, 1508, 1513, 1520, 1523, 1540, 1604, 1773, 3000, 3012, 3017, 3028, 3041, 3042, 3044, 3057, 3058, 3071, 3072, 3074, 3082, 3083, 3087, 3091, 3100, 3107, 3108, 3111, 3116, 3124, 3131, 3146, 3152, 3596, 3808
Zero-point energy: 12.030 eV
Entropy at 298.15 K (vibrations below 60 cm^-1 counted as 60): 660.3 J/(mol K)
Rotational constants (GHz): 0.416, 0.148, 0.142

51
COC1(CN(C(=O)O)[C@@H]2CCCCN[C@@H]([N+](=O)[O-])C2)CCOCC1
C 1.309 -3.831 0.037
H 0.307 1.897 0.838
H 0.279 -1.780 -1.655
C -1.727 1.360 -1.909
O 4.562 -1.321 1.897
C 1.099 -0.485 1.459
C -2.123 0.940 1.707
H 2.133 -1.025 3.244
C 0.077 -1.633 -0.592
C 2.193 -1.260 2.181
H -1.857 3.372 0.879
H 2.087 -0.919 -0.392
H -0.910 -1.183 -0.497
H -1.211 1.335 2.162
H 1.961 1.940 -3.324
H 2.848 -3.049 2.741
H 3.027 -2.505 0.083
H -4.036 2.401 0.110
O 3.596 0.577 1.506
C 0.126 1.794 -0.232
H -1.495 3.839 -0.777
H 1.246 0.551 1.748
H -2.353 -0.017 2.172
N 0.918 0.687 -0.749
C 0.048 -2.981 0.123
C 1.096 -0.614 -0.068
O 1.428 2.005 -2.524
C 2.538 -3.239 0.725
O -1.979 0.687 0.327
C -3.219 1.485 -2.167
H -3.905 4.103 -0.367
H -3.767 0.756 -1.562
H 1.561 -4.023 -1.008
H 1.092 -4.798 0.495
H 3.275 -4.027 0.874
N 2.234 -2.663 2.043
H -3.443 1.306 -3.216
C -2.005 3.093 -0.166
C 1.577 0.791 -1.930
O 2.246 -0.084 -2.441
H -0.198 -2.838 1.177
O -3.688 2.792 -1.880
C -3.485 3.110 -0.518
N 3.580 -0.605 1.807
H -0.778 -3.556 -0.300
H -1.399 0.340 -2.114
H -2.942 1.633 1.913
H 0.501 2.702 -0.693
H 0.148 -0.811 1.879
C -1.388 1.725 -0.469
H -1.184 2.029 -2.578

O=C(Cc1ccccc1)[C@@H]1COCc2ccsc21, C15H14O2S:

Frequencies (harmonic, cm-1): 28, 53, 71, 84, 90, 104, 175, 196, 230, 285, 309, 318, 360, 404, 413, 444, 448, 474, 501, 526, 593, 617, 624, 629, 663, 702, 709, 715, 749, 797, 810, 850, 856, 872, 892, 916, 929, 947, 986, 995, 1004, 1008, 1019, 1026, 1050, 1091, 1099, 1101, 1131, 1152, 1172, 1186, 1203, 1220, 1240, 1247, 1256, 1274, 1301, 1313, 1336, 1347, 1365, 1369, 1398, 1436, 1469, 1486, 1488, 1493, 1504, 1533, 1608, 1631, 1652, 1759, 2982, 3011, 3037, 3050, 3091, 3107, 3143, 3172, 3178, 3187, 3195, 3204, 3210, 3253
Zero-point energy: 6.952 eV
Entropy at 298.15 K (vibrations below 60 cm^-1 counted as 60): 512.3 J/(mol K)
Rotational constants (GHz): 0.488, 0.449, 0.359

32
O=C(Cc1ccccc1)[C@@H]1COCc2ccsc21
C -2.722 -0.581 -0.542
C 1.375 0.476 1.723
H 0.318 1.690 3.161
O -0.527 1.917 1.347
H -3.126 -0.700 -2.648
H 1.309 2.617 2.002
H -1.183 2.054 -0.548
H -1.033 -1.927 -3.151
H 2.772 0.154 -3.042
C -0.375 -1.948 -1.111
H 2.331 0.440 2.255
C 0.316 -1.915 1.316
C -1.262 -1.636 -2.135
C -2.436 -0.947 -1.853
H 1.259 -2.252 0.882
H -0.082 -2.714 1.942
C -0.649 -1.576 0.203
C 1.234 1.269 -1.934
C -0.250 2.215 -0.009
C 0.583 -0.741 2.235
C 2.277 0.409 -2.120
H -3.635 -0.049 -0.313
C 1.588 0.552 0.246
C 0.642 1.758 2.127
C 0.839 1.351 -0.569
H 0.761 1.813 -2.738
H -2.056 -0.595 1.497
O 0.200 -0.745 3.384
H 0.546 -2.471 -1.335
H 0.027 3.273 -0.109
C -1.834 -0.895 0.481
S 2.791 -0.295 -0.643

C=C[C@@H](N/C=C\c1ccncc1)C(C)C, C13H18N2:

Frequencies (harmonic, cm-1): 24, 28, 63, 68, 93, 104, 175, 191, 223, 236, 258, 293, 309, 313, 355, 388, 421, 438, 500, 544, 559, 574, 642, 649, 677, 723, 742, 765, 825, 847, 860, 889, 929, 943, 951, 966, 978, 981, 1001, 1004, 1009, 1021, 1045, 1080, 1090, 1114, 1138, 1147, 1205, 1219, 1233, 1246, 1272, 1281, 1298, 1323, 1348, 1357, 1369, 1376, 1408, 1424, 1440, 1444, 1449, 1493, 1502, 1505, 1512, 1520, 1539, 1588, 1642, 1691, 1694, 3017, 3023, 3029, 3031, 3100, 3106, 3113, 3118, 3147, 3158, 3165, 3169, 3172, 3190, 3194, 3196, 3246, 3584
Zero-point energy: 7.768 eV
Entropy at 298.15 K (vibrations below 60 cm^-1 counted as 60): 517.1 J/(mol K)
Rotational constants (GHz): 0.993, 0.320, 0.297

33
C=C[C@@H](N/C=C\c1ccncc1)C(C)C
H -3.847 -1.370 1.905
H -2.411 -0.867 -1.653
C 3.672 -0.556 0.305
C 4.208 -1.796 -0.001
C -2.951 -0.841 1.615
N -0.582 0.413 0.738
C -1.903 1.210 -1.233
C 1.687 -1.673 0.971
H 0.705 -1.708 1.422
H -0.702 -0.474 -1.886
C -0.894 2.251 -1.696
C 0.495 1.201 1.051
H 2.499 1.633 1.346
C -3.008 0.187 0.772
H 4.262 0.339 0.155
H -3.968 0.495 0.371
H 0.230 2.224 1.290
H 0.126 1.914 -1.509
H -2.012 -1.165 2.042
C -1.832 0.997 0.295
N 3.553 -2.954 0.146
H 5.216 -1.869 -0.389
H -1.890 0.060 -3.062
H -2.909 1.590 -1.438
H -0.366 -0.478 0.319
H -0.994 2.431 -2.766
C -1.721 -0.097 -1.997
C 2.315 -2.866 0.635
H -1.036 3.202 -1.180
C 2.363 -0.460 0.794
C 1.798 0.847 1.102
H -1.895 1.986 0.762
H 1.794 -3.805 0.776

C1C[C@@H]2COC[C@@H]2CCN1, C8H15NO:

Frequencies (harmonic, cm-1): 43, 159, 220, 249, 285, 318, 349, 390, 426, 507, 539, 612, 637, 731, 790, 860, 881, 907, 965, 983, 984, 995, 1034, 1057, 1069, 1089, 1106, 1130, 1150, 1194, 1196, 1212, 1225, 1255, 1270, 1284, 1312, 1313, 1340, 1359, 1364, 1367, 1372, 1393, 1408, 1412, 1434, 1477, 1494, 1495, 1508, 1508, 1511, 1524, 2930, 2931, 2972, 2976, 3023, 3026, 3035, 3052, 3072, 3077, 3078, 3080, 3114, 3117, 3538
Zero-point energy: 6.244 eV
Entropy at 298.15 K (vibrations below 60 cm^-1 counted as 60): 381.4 J/(mol K)
Rotational constants (GHz): 2.528, 1.032, 0.791

25
C1C[C@@H]2COC[C@@H]2CCN1
H -0.447 -0.389 1.785
H -2.426 1.773 -1.028
H -1.693 -0.236 -1.930
C 0.400 0.237 1.495
C -1.440 1.474 -0.670
C -1.232 -0.008 -0.965
C 1.592 -1.746 0.461
H 0.672 2.262 0.821
H 2.604 -1.798 0.856
H -0.697 2.058 -1.236
H 0.408 -2.123 -2.464
C 0.225 -0.443 -1.040
H -1.769 2.697 0.907
N -1.403 1.767 0.756
C 1.081 -0.316 0.251
H 0.706 0.145 -1.825
H 1.936 0.325 0.027
H 0.918 -2.285 1.141
H 1.124 0.186 2.314
C -0.084 1.677 1.370
H -0.170 2.113 2.365
C 0.363 -1.928 -1.395
H -1.772 -0.589 -0.214
O 1.580 -2.360 -0.815
H -0.475 -2.493 -0.966